# Calculated binding of pairs of molecules (isolated molecules, best geometry found, against the relaxed molecules far apart, ±0.4 kJ/mol)

pair: binding energy (kJ/mol)
N#C/C=N/CO with c1ccncc1: 50.5
C=CC#N with c1ccccc1: 18.0
O=C1C[C@@H]1F with Nc1ccccc1: 28.8
O=CC=O with O=CC=O: 17.8
O=COCF with CN: 18.3
CC(=O)OCO with O=c1cc[nH]c(=O)[nH]1: 54.3
C=C=C[SiH3] with C#N: 15.9
N#CCC1=CC1 with N#Cc1ccccc1: 25.1
C/N=C/B(O)O with CC(N)=O: 48.6
N[C@@H](O)S with c1ccoc1: 19.7
C=NC(=O)CF with C=O: 28.9
N#Cc1ccccc1 with CP: 16.1

21
N#C/C=N/CO and c1ccncc1, binding energy 50.5 kJ/mol
N 3.93 0.76 -2.89
C 3.32 0.99 -1.93
C 2.52 1.32 -0.78
N 2.82 0.83 0.35
C 1.95 1.20 1.47
O 0.86 2.00 1.17
H 1.67 1.99 -0.94
H 1.65 0.25 1.93
H 2.59 1.72 2.18
H 0.14 1.41 0.88
C -2.67 -2.01 -0.48
C -3.15 -0.97 0.30
C -2.27 0.03 0.69
N -0.98 0.04 0.34
C -0.53 -0.96 -0.42
C -1.33 -2.01 -0.85
H -3.33 -2.81 -0.80
H -4.18 -0.93 0.61
H -2.61 0.86 1.30
H 0.52 -0.93 -0.68
H -0.91 -2.79 -1.46

19
C=CC#N and c1ccccc1, binding energy 18.0 kJ/mol
C -0.67 1.29 1.67
C 0.42 1.88 2.16
C 1.74 1.54 1.70
N 2.81 1.28 1.35
H -1.65 1.57 2.04
H -0.61 0.53 0.90
H 0.36 2.64 2.93
C 1.13 -0.98 -0.67
C 0.22 -1.91 -0.21
C -1.12 -1.83 -0.60
C -1.53 -0.82 -1.45
C -0.62 0.12 -1.92
C 0.72 0.04 -1.53
H 2.17 -1.02 -0.36
H 0.54 -2.70 0.45
H -1.83 -2.56 -0.24
H -2.57 -0.76 -1.76
H -0.94 0.91 -2.58
H 1.43 0.78 -1.88

22
O=C1C[C@@H]1F and Nc1ccccc1, binding energy 28.8 kJ/mol
O -0.70 -0.21 -3.16
C -0.50 0.62 -2.32
C -1.05 1.69 -1.47
C 0.47 1.45 -1.58
F 1.23 2.37 -2.25
H -1.52 1.49 -0.51
H -1.45 2.54 -2.03
H 0.97 1.05 -0.71
N -1.96 -0.04 1.47
C -0.67 -0.50 1.20
C 0.43 0.01 1.90
C 1.72 -0.39 1.57
C 1.94 -1.30 0.54
C 0.85 -1.81 -0.16
C -0.45 -1.41 0.16
H -2.69 -0.69 1.22
H -2.09 0.30 2.41
H 0.27 0.72 2.69
H 2.55 0.01 2.12
H 2.94 -1.61 0.28
H 1.00 -2.51 -0.97
H -1.29 -1.80 -0.40